Calculated bonds broken and formed (gas phase, 298.15 K, bond dissociation enthalpies in kJ/mol, ±2 kJ/mol)

O=P(O)(O)OC(CO)Oc1ccccc1 + Cl → Clc1ccccc1 + O=P(O)(O)OC(O)CO
Broken: C-O in O=P(O)(O)OC(CO)Oc1ccccc1 414.9, Cl-H in Cl 431.1
Formed: C-Cl in Clc1ccccc1 405.4, O-H in O=P(O)(O)OC(O)CO 450.6
ΔH = 846.0 - 856.0 = -10.0 kJ/mol

O=P(O)(O)OCC(O)C(F)(F)F + C → CO + O=P(O)(O)OCCC(F)(F)F
Broken: O-C in O=P(O)(O)OCC(O)C(F)(F)F 416.8, C-H in C 438.0
Formed: O-C in CO 384.1, C-H in O=P(O)(O)OCCC(F)(F)F 432.2
ΔH = 854.8 - 816.3 = 38.5 kJ/mol

O=P(O)(O)OCC(O)C1CO1 + [H][H] → O=P(O)(O)OCCO + C1CO1
Broken: C-C in O=P(O)(O)OCC(O)C1CO1 383.2, H-H in [H][H] 435.4
Formed: C-H in O=P(O)(O)OCCO 390.7, C-H in C1CO1 434.8
ΔH = 818.6 - 825.5 = -6.9 kJ/mol